Bonds broken and formed (computed, isolated molecules, 298.15 K, bond dissociation enthalpies in kcal/mol, from a machine-learned potential, ±0.5 kcal/mol):

Sc1nc(Br)cs1 + ClCl -> Sc1nc(Br)c(Cl)s1 + Cl
Broken: C-H in Sc1nc(Br)cs1 120.1, Cl-Cl in ClCl 57.8
Formed: C-Cl in Sc1nc(Br)c(Cl)s1 98.6, H-Cl in Cl 103.0
ΔH = 177.9 - 201.6 = -23.7 kcal/mol